## Deprotonation enthalpies, computed (isolated molecules, 298.15 K, from a machine-learned potential, ±0.5 kcal/mol)

### C#CCOC(=O)NCC(N)=O

ion formed: atom | deprotonation enthalpy (kcal/mol)
C#CCOC(=O)[N-]CC(N)=O: N | 346.0
C#CCOC(=O)NCC([NH-])=O: N | 347.8
[C-]#CCOC(=O)NCC(N)=O: C | 357.5
C#CCOC(=O)N[CH-]C(N)=O: C | 362.7

### CSc1ccc(N)nn1

CSc1ccc([NH-])nn1: N | 354.9

### O=C(Cl)C=CCO

O=C(Cl)C=CC[O-]: O | 356.8